Reaction thermochemistry, computed (isolated molecules, 298.15 K, from a machine-learned potential, ±0.7 kcal/mol)

reaction: type | heat of reaction (kcal/mol) | ΔG (kcal/mol)
- CC(=O)NC(Cl)c1ccncc1 + nitric acid, O[N+](=O)[O-] = CC(=O)NC(Cl)c1ccncc1[N+](=O)[O-] + water, O: nitration of the aromatic ring with nitric acid | -26.1 | -24.0
- CC(=O)NC(Cl)c1ccncc1 + water, O = acetic acid, CC(=O)O + NC(Cl)c1ccncc1: hydrolysis of the C(=O)-N bond | 1.1 | 0.2
- CC(=O)NC(Cl)c1ccncc1 + water, O = CC(=O)NC(O)c1ccncc1 + hydrogen chloride, Cl: exchange of chlorine for hydroxyl | -1.6 | -0.5
- CC(=O)NC(Cl)c1ccncc1 + methane, C = CC(=O)NCCl + Cc1ccncc1: exchange of groups with methane | 3.9 | 1.6
- CC(=O)NC(Cl)c1ccncc1 + nitric acid, O[N+](=O)[O-] = CC(=O)NC(Cl)c1ccnc([N+](=O)[O-])c1 + water, O: nitration of the aromatic ring with nitric acid | -27.8 | -26.1
- CC(=O)NC(Cl)c1ccncc1 + chlorine, ClCl = O=C(CCl)NC(Cl)c1ccncc1 + hydrogen chloride, Cl: chlorination of a saturated carbon | -26.1 | -24.8
- CC(=O)NC(Cl)c1ccncc1 + chlorine, ClCl = CC(=O)NC(Cl)c1ccncc1Cl + hydrogen chloride, Cl: chlorination of the aromatic ring | -28.0 | -27.1
- CC(=O)NC(Cl)c1ccncc1 + chlorine, ClCl = CC(=O)NC(Cl)(Cl)c1ccncc1 + hydrogen chloride, Cl: chlorination of a saturated carbon | -22.1 | -20.9
- C#Cc1cccc(C(=O)OCCN)c1 + chlorine, ClCl = C#Cc1cccc(C(=O)OCC(N)Cl)c1 + hydrogen chloride, Cl: chlorination of a saturated carbon | -35.1 | -33.9
- C#Cc1cccc(C(=O)OCCN)c1 + water, O = C#Cc1cccc(C(=O)O)c1 + ethanolamine, NCCO: hydrolysis of the C(=O)-O bond | 2.7 | 1.2
- C#Cc1cccc(C(=O)OCCN)c1 + chlorine, ClCl = C#Cc1cc(C(=O)OCCN)ccc1Cl + hydrogen chloride, Cl: chlorination of the aromatic ring | -28.2 | -27.6
- C#Cc1cccc(C(=O)OCCN)c1 + chlorine, ClCl = C#Cc1cccc(C(=O)OC(Cl)CN)c1 + hydrogen chloride, Cl: chlorination of a saturated carbon | -30.8 | -30.0
- C#Cc1cccc(C(=O)OCCN)c1 + methane, C = C#Cc1cccc(C(=O)OCC)c1 + methylamine, CN: exchange of groups with methane | 4.3 | 1.9
- C#Cc1cccc(C(=O)OCCN)c1 + chlorine, ClCl = C#Cc1cccc(C(=O)OCCN)c1Cl + hydrogen chloride, Cl: chlorination of the aromatic ring | -23.6 | -23.2
- C#Cc1cccc(C(=O)OCCN)c1 + hydrogen, [H][H] = C=Cc1cccc(C(=O)OCCN)c1: hydrogenation of the C#C bond to C=C | -41.3 | -32.8
- C#Cc1cccc(C(=O)OCCN)c1 + nitric acid, O[N+](=O)[O-] = C#Cc1cc(C(=O)OCCN)ccc1[N+](=O)[O-] + water, O: nitration of the aromatic ring with nitric acid | -24.6 | -23.4
- CN(CS)C(=O)CO + chlorine, ClCl = CN(CS)C(=O)C(O)Cl + hydrogen chloride, Cl: chlorination of a saturated carbon | -31.2 | -30.6
- CN(CS)C(=O)CO = CN(CS)C(=O)C=O + hydrogen, [H][H]: loss of hydrogen from the alcohol | 24.7 | 15.7
- CN(CS)C(=O)CO + chlorine, ClCl = O=C(CO)N(CS)CCl + hydrogen chloride, Cl: chlorination of a saturated carbon | -28.7 | -28.1
- CN(CS)C(=O)CO + methane, C = ethanol, CCO + CN(C=O)CS: exchange of groups with methane | 8.3 | 5.9
- CN(CS)C(=O)CO + methane, C = CC(=O)N(C)CS + methanol, CO: exchange of groups with methane | 6.8 | 4.5
- CN(CS)C(=O)CO + water, O = CNCS + O=C(O)CO: hydrolysis of the C(=O)-N bond | 7.1 | 5.5
- N#CN1CCC(N)CC1=O + water, O = NC(=O)N1CCC(N)CC1=O: addition of water to the C≡N bond | -35.0 | -23.3
- N#CN1CCC(N)CC1=O + chlorine, ClCl = N#CN1CC(Cl)C(N)CC1=O + hydrogen chloride, Cl: chlorination of a saturated carbon | -29.3 | -28.7
- N#CN1CCC(N)CC1=O + chlorine, ClCl = N#CN1C(=O)CC(N)CC1Cl + hydrogen chloride, Cl: chlorination of a saturated carbon | -28.9 | -28.4
- O=Cc1cccc(C(=O)OCC(F)(F)F)c1 + water, O = O=C(OCC(F)(F)F)c1cccc(C(O)O)c1: hydration of the carbonyl group | -3.9 | 7.6
- O=Cc1cccc(C(=O)OCC(F)(F)F)c1 + water, O = O=Cc1cccc(C(=O)O)c1 + OCC(F)(F)F: hydrolysis of the C(=O)-O bond | 1.8 | -0.1
- O=Cc1cccc(C(=O)OCC(F)(F)F)c1 + chlorine, ClCl = O=Cc1ccc(Cl)c(C(=O)OCC(F)(F)F)c1 + hydrogen chloride, Cl: chlorination of the aromatic ring | -23.5 | -22.8
- O=Cc1cccc(C(=O)OCC(F)(F)F)c1 + hydrogen cyanide, C#N = N#CC(O)c1cccc(C(=O)OCC(F)(F)F)c1: addition of hydrogen cyanide to the carbonyl group | -8.4 | 3.0
- O=Cc1cccc(C(=O)OCC(F)(F)F)c1 + methane, C = CC(F)(F)F + COC(=O)c1cccc(C=O)c1: exchange of groups with methane | -1.5 | -3.4
- O=Cc1cccc(C(=O)OCC(F)(F)F)c1 + nitric acid, O[N+](=O)[O-] = O=Cc1cc(C(=O)OCC(F)(F)F)cc([N+](=O)[O-])c1 + water, O: nitration of the aromatic ring with nitric acid | -27.0 | -25.4
- O=Cc1cccc(C(=O)OCC(F)(F)F)c1 + methylamine, CN = CN=Cc1cccc(C(=O)OCC(F)(F)F)c1 + water, O: imine formation with methylamine | -6.0 | -4.6
- O=Cc1cccc(C(=O)OCC(F)(F)F)c1 + chlorine, ClCl = O=Cc1cccc(C(=O)OC(Cl)C(F)(F)F)c1 + hydrogen chloride, Cl: chlorination of a saturated carbon | -25.5 | -24.5
- CC(=O)C1CCC(N)C1=O + chlorine, ClCl = CC(=O)C1CCC(N)(Cl)C1=O + hydrogen chloride, Cl: chlorination of a saturated carbon | -34.5 | -33.6
- CC(=O)C1CCC(N)C1=O + hydrogen cyanide, C#N = CC(=O)C1CCC(N)C1(O)C#N: addition of hydrogen cyanide to the carbonyl group | -12.7 | -1.3
- CC(=O)C1CCC(N)C1=O + hydrogen, [H][H] = CC(=O)C1CCC(N)C1O: hydrogenation of the C=O bond | -14.5 | -5.7
- CC(=O)C1CCC(N)C1=O + methylamine, CN = CN=C1C(N)CCC1C(C)=O + water, O: imine formation with methylamine | 0.0 | 1.5
- CC(=O)C1CCC(N)C1=O + methylamine, CN = CN=C(C)C1CCC(N)C1=O + water, O: imine formation with methylamine | 0.0 | 0.7
- CC(=O)C1CCC(N)C1=O + methanol, CO = COC(C)(O)C1CCC(N)C1=O: addition of methanol to the carbonyl group | -11.4 | 2.4
- CC(=O)C1CCC(N)C1=O + methane, C = CC1CCC(N)C1=O + acetaldehyde, CC=O: exchange of groups with methane | 9.6 | 7.3
- CC(=O)C1CCC(N)C1=O + chlorine, ClCl = CC(=O)C1(Cl)CCC(N)C1=O + hydrogen chloride, Cl: chlorination of a saturated carbon | -26.6 | -26.0
- CC#CCN=CB(O)O + chlorine, ClCl = CC#CC(Cl)N=CB(O)O + hydrogen chloride, Cl: chlorination of a saturated carbon | -27.3 | -26.7
- CC#CCN=CB(O)O + chlorine, ClCl = OB(O)C=NCC#CCCl + hydrogen chloride, Cl: chlorination of a saturated carbon | -23.7 | -22.6
- CC#CCN=CB(O)O + hydrogen, [H][H] = CC#CCNCB(O)O: hydrogenation of the C=N bond | -20.9 | -12.2
- CC#CCN=CB(O)O + hydrogen, [H][H] = CC=CCN=CB(O)O: hydrogenation of the C#C bond to C=C | -38.6 | -29.0
- CC#CCN=CB(O)O + methane, C = C#CCN=CB(O)O + ethane, CC: exchange of groups with methane | 8.7 | 8.8
- O=[N+]([O-])C1CCC(C(F)(F)F)C1 + methane, C = CC1CCC([N+](=O)[O-])C1 + fluoroform, FC(F)F: exchange of groups with methane | 9.6 | 7.4
- O=[N+]([O-])C1CCC(C(F)(F)F)C1 + 3 hydrogen, [H][H] = NC1CCC(C(F)(F)F)C1 + 2 water, O: reduction of the nitro group with hydrogen | -103.4 | -100.3
- O=[N+]([O-])C1CCC(C(F)(F)F)C1 + chlorine, ClCl = O=[N+]([O-])C1CCC(C(F)(F)F)C1Cl + hydrogen chloride, Cl: chlorination of a saturated carbon | -25.3 | -24.8
- O=[N+]([O-])C1CCC(C(F)(F)F)C1 + chlorine, ClCl = O=[N+]([O-])C1(Cl)CCC(C(F)(F)F)C1 + hydrogen chloride, Cl: chlorination of a saturated carbon | -25.2 | -24.4
- CC(=O)Nc1ccc(C(=O)N=[N+]=[N-])cc1 + chlorine, ClCl = CC(=O)Nc1ccc(C(=O)N=[N+]=[N-])cc1Cl + hydrogen chloride, Cl: chlorination of the aromatic ring | -29.7 | -29.0
- CC(=O)Nc1ccc(C(=O)N=[N+]=[N-])cc1 + chlorine, ClCl = CC(=O)Nc1ccc(C(=O)N=[N+]=[N-])c(Cl)c1 + hydrogen chloride, Cl: chlorination of the aromatic ring | -23.3 | -22.7
- CC(=O)Nc1ccc(C(=O)N=[N+]=[N-])cc1 + acetylene, C#C = CC(=O)Nc1ccc(C(=O)n2ccnn2)cc1: addition of acetylene to the azide | -56.7 | -43.9
- CC(=O)Nc1ccc(C(=O)N=[N+]=[N-])cc1 + methane, C = ethane, CC + [N-]=[N+]=NC(=O)c1ccc(NC=O)cc1: exchange of groups with methane | 8.9 | 8.7
- CC(=O)Nc1ccc(C(=O)N=[N+]=[N-])cc1 + chlorine, ClCl = [N-]=[N+]=NC(=O)c1ccc(NC(=O)CCl)cc1 + hydrogen chloride, Cl: chlorination of a saturated carbon | -26.7 | -25.4
- CC(=O)Nc1ccc(C(=O)N=[N+]=[N-])cc1 + water, O = acetic acid, CC(=O)O + [N-]=[N+]=NC(=O)c1ccc(N)cc1: hydrolysis of the C(=O)-N bond | 0.2 | -1.2
- CC(=O)Nc1ccc(C(=O)N=[N+]=[N-])cc1 + nitric acid, O[N+](=O)[O-] = CC(=O)Nc1ccc(C(=O)N=[N+]=[N-])c([N+](=O)[O-])c1 + water, O: nitration of the aromatic ring with nitric acid | -21.9 | -20.3
- CC(=O)Nc1ccc(C(=O)N=[N+]=[N-])cc1 + hydrogen, [H][H] = CC(=O)Nc1ccc(C(N)=O)cc1 + nitrogen, N#N: reduction of the azide with hydrogen | -81.4 | -83.5
- CC(C)c1ccc2cccc(S)c2c1 + chlorine, ClCl = CC(C)(Cl)c1ccc2cccc(S)c2c1 + hydrogen chloride, Cl: chlorination of a saturated carbon | -31.5 | -30.2
- CC(C)c1ccc2cccc(S)c2c1 + nitric acid, O[N+](=O)[O-] = CC(C)c1cc([N+](=O)[O-])c2cccc(S)c2c1 + water, O: nitration of the aromatic ring with nitric acid | -26.8 | -25.4
- CC(C)c1ccc2cccc(S)c2c1 + nitric acid, O[N+](=O)[O-] = CC(C)c1ccc2cc([N+](=O)[O-])cc(S)c2c1 + water, O: nitration of the aromatic ring with nitric acid | -30.4 | -28.9
- CC(C)c1ccc2cccc(S)c2c1 + chlorine, ClCl = CC(CCl)c1ccc2cccc(S)c2c1 + hydrogen chloride, Cl: chlorination of a saturated carbon | -28.6 | -28.0
- CC(C)c1ccc2cccc(S)c2c1 + methane, C = ethane, CC + CCc1ccc2cccc(S)c2c1: exchange of groups with methane | 3.9 | 2.7
- CC(C)c1ccc2cccc(S)c2c1 + chlorine, ClCl = CC(C)c1ccc2cc(Cl)cc(S)c2c1 + hydrogen chloride, Cl: chlorination of the aromatic ring | -29.2 | -28.6
- CC(C)c1ccc2cccc(S)c2c1 + chlorine, ClCl = CC(C)c1cc2c(S)cccc2cc1Cl + hydrogen chloride, Cl: chlorination of the aromatic ring | -28.6 | -28.1
- C=CCOC=CC#CC + hydrogen chloride, Cl = C=CCOCC(Cl)C#CC: addition of hydrogen chloride to the C=C bond | -5.7 | 5.0
- C=CCOC=CC#CC + chlorine, ClCl = C=CCOC=CC#CCCl + hydrogen chloride, Cl: chlorination of a saturated carbon | -24.7 | -23.8
- C=CCOC=CC#CC + bromine, BrBr = CC#CC=COCC(Br)CBr: addition of bromine to the C=C bond | -29.5 | -17.9
- C=CCOC=CC#CC + hydrogen, [H][H] = C=CCOCCC#CC: hydrogenation of the C=C bond | -23.2 | -15.3
- C=CCOC=CC#CC + methane, C = propene, C=CC + CC#CC=COC: exchange of groups with methane | 3.7 | 1.6
- C=CCOC=CC#CC + bromine, BrBr = C=CCOC(Br)C(Br)C#CC: addition of bromine to the C=C bond | -23.4 | -12.0
- C=CCOC=CC#CC + hydrogen chloride, Cl = CC#CC=COCCCCl: addition of hydrogen chloride to the C=C bond | -15.9 | -5.3
- C=CCOC=CC#CC + 1,3-butadiene, C=CC=C = C=CCOC1CC=CCC1C#CC: Diels-Alder reaction with 1,3-butadiene | -35.2 | -20.7
- O=[N+]([O-])CC=CC[N+](=O)[O-] + hydrogen chloride, Cl = O=[N+]([O-])CCC(Cl)C[N+](=O)[O-]: addition of hydrogen chloride to the C=C bond | -15.0 | -3.6
- O=[N+]([O-])CC=CC[N+](=O)[O-] + methane, C = CC=CC[N+](=O)[O-] + nitromethane, C[N+](=O)[O-]: exchange of groups with methane | 1.1 | -1.6
- O=[N+]([O-])CC=CC[N+](=O)[O-] + bromine, BrBr = O=[N+]([O-])CC(Br)C(Br)C[N+](=O)[O-]: addition of bromine to the C=C bond | -25.9 | -12.8
- O=[N+]([O-])CC=CC[N+](=O)[O-] + methane, C = C=CC[N+](=O)[O-] + CC[N+](=O)[O-]: exchange of groups with methane | 2.3 | 0.1
- O=[N+]([O-])CC=CC[N+](=O)[O-] + hydrogen, [H][H] = O=[N+]([O-])CCCC[N+](=O)[O-]: hydrogenation of the C=C bond | -33.0 | -23.0
- O=[N+]([O-])CC=CC[N+](=O)[O-] + 3 hydrogen, [H][H] = NCC=CC[N+](=O)[O-] + 2 water, O: reduction of the nitro group with hydrogen | -105.3 | -101.9
- O=[N+]([O-])CC=CC[N+](=O)[O-] + 1,3-butadiene, C=CC=C = O=[N+]([O-])CC1CC=CCC1C[N+](=O)[O-]: Diels-Alder reaction with 1,3-butadiene | -43.3 | -26.7
- O=[N+]([O-])CC=CC[N+](=O)[O-] + chlorine, ClCl = O=[N+]([O-])CC=CC(Cl)[N+](=O)[O-] + hydrogen chloride, Cl: chlorination of a saturated carbon | -23.8 | -23.1